Proton affinities (computed, isolated molecules, 298.15 K, ±0.02 eV):

**Cc1ccc(COCC2CC2)cc1**

{"ion_formed": "Cc1ccc(C[OH+]CC2CC2)cc1", "atom": "O", "proton_affinity_ev": 8.963}

**C=CC(OCC=CO)S(C)(=O)=O**

{"ion_formed": "C=CC(OCC=CO)S(C)(=O)=[OH+]", "atom": "O", "proton_affinity_ev": 8.749}
{"ion_formed": "C=CC([OH+]CC=CO)S(C)(=O)=O", "atom": "O", "proton_affinity_ev": 8.486}

**C[Si](C)(C)CSC(=O)CC#N**

{"ion_formed": "C[Si](C)(C)CSC(=[OH+])CC#N", "atom": "O", "proton_affinity_ev": 8.523}
{"ion_formed": "C[Si](C)(C)CSC(=O)CC#[NH+]", "atom": "N", "proton_affinity_ev": 8.299}
{"ion_formed": "C[Si](C)(C)C[SH+]C(=O)CC#N", "atom": "S", "proton_affinity_ev": 8.130}

**COCNC(=O)NC[N+](=O)[O-]**

{"ion_formed": "COCNC(=[OH+])NC[N+](=O)[O-]", "atom": "O", "proton_affinity_ev": 9.015}

**CN(CC#N)C(=O)Cc1ccccc1**

{"ion_formed": "CN(CC#N)C(=[OH+])Cc1ccccc1", "atom": "O", "proton_affinity_ev": 9.258}

**NCc1ccc2cccc(C(=O)O)c2c1**

{"ion_formed": "[NH3+]Cc1ccc2cccc(C(=O)O)c2c1", "atom": "N", "proton_affinity_ev": 9.688}
{"ion_formed": "NCc1ccc2cccc(C(O)=[OH+])c2c1", "atom": "O", "proton_affinity_ev": 8.953}